Geometry (calculated, gas phase, Å, at the energy minimum)

**O=C(N[C@H]1CO[C@H]2CCC[C@@H](C(F)F)[C@@H]12)c1cnsn1, C12H15F2N3O2S**

35
C12H15F2N3O2S
O -2.21 0.93 1.52
C -1.00 1.00 1.64
N -0.13 1.16 0.63
C -0.53 1.34 -0.76
C 0.36 2.38 -1.42
O 1.57 1.69 -1.74
C 1.27 0.29 -1.93
C 2.15 -0.54 -1.00
C 1.65 -1.97 -0.86
C 0.22 -1.98 -0.34
C -0.69 -1.26 -1.34
C -2.14 -1.28 -0.90
F -2.56 -2.57 -0.79
F -2.91 -0.70 -1.87
C -0.24 0.16 -1.69
C -0.36 0.90 2.98
C -1.08 0.75 4.20
N -0.30 0.67 5.26
S 1.24 0.78 4.73
N 0.95 0.93 3.14
H 0.85 1.23 0.87
H -1.58 1.62 -0.76
H 0.62 3.21 -0.76
H -0.11 2.77 -2.32
H 1.51 0.03 -2.97
H 2.18 -0.07 -0.02
H 3.18 -0.51 -1.38
H 2.30 -2.52 -0.18
H 1.69 -2.48 -1.82
H -0.14 -3.00 -0.21
H 0.18 -1.49 0.64
H -0.67 -1.84 -2.27
H -2.35 -0.77 0.04
H -0.74 0.43 -2.62
H -2.15 0.70 4.29

Rotational constants (GHz): 0.444, 0.214, 0.188

**Cc1ccc(/C=C/C(=O)CC(F)(F)F)cc1, C12H11F3O**

27
C12H11F3O
C -0.36 4.18 -2.70
C -0.02 2.99 -1.84
C 1.30 2.66 -1.57
C 1.61 1.54 -0.80
C 0.60 0.73 -0.27
C 0.98 -0.42 0.54
C 0.15 -1.28 1.15
C 0.70 -2.40 1.94
O 1.89 -2.58 2.11
C -0.29 -3.35 2.60
C -1.05 -4.20 1.62
F -0.23 -4.86 0.79
F -1.79 -5.12 2.25
F -1.88 -3.48 0.85
C -0.73 1.07 -0.54
C -1.03 2.18 -1.31
H -1.19 4.74 -2.27
H 0.49 4.85 -2.80
H -0.66 3.86 -3.70
H 2.10 3.27 -1.97
H 2.64 1.30 -0.60
H 2.05 -0.59 0.67
H -0.92 -1.20 1.08
H 0.26 -4.01 3.26
H -1.03 -2.79 3.18
H -1.53 0.47 -0.15
H -2.07 2.43 -1.51

Rotational constants (GHz): 1.335, 0.189, 0.173

**NC(=O)Cc1cc(F)c(Br)cn1, C7H6BrFN2O**

18
C7H6BrFN2O
N -2.14 1.24 1.17
C -0.93 1.47 1.74
O -0.63 2.53 2.26
C 0.02 0.28 1.72
C 0.31 -0.24 0.34
C 1.57 -0.10 -0.22
C 1.77 -0.60 -1.50
F 2.97 -0.48 -2.06
C 0.74 -1.21 -2.18
Br 0.98 -1.89 -3.90
C -0.49 -1.30 -1.53
N -0.71 -0.83 -0.31
H -2.26 0.42 0.60
H -2.76 2.02 1.07
H 0.94 0.61 2.21
H -0.43 -0.52 2.31
H 2.38 0.38 0.31
H -1.32 -1.77 -2.04

Rotational constants (GHz): 1.806, 0.293, 0.264